Electron affinities of radicals, computed (gas phase, 298.15 K, from a machine-learned potential, ±2 kJ/mol)

radical: anion | electron affinity (kJ/mol)
- [CH2]S(=O)(=O)N1CCOCC1: [CH2-]S(=O)(=O)N1CCOCC1 | 226.2
- [CH2]S(=O)(=O)N1CCOC(c2ccccc2)C1: [CH2-]S(=O)(=O)N1CCOC(c2ccccc2)C1 | 231.6
- [CH2]S(=O)(=O)N1CCOC(S)C1: [CH2-]S(=O)(=O)N1CCOC(S)C1 | 244.4
- [CH2]S(=O)(=O)N1CCOC([N+](=O)[O-])C1: [CH2-]S(=O)(=O)N1CCOC([N+](=O)[O-])C1 | 256.0
- CS(=O)(=O)N1CCOC([S])C1: CS(=O)(=O)N1CCOC([S-])C1 | 275.4